## Vibrations of C#C[C@@H]1C[C@H](F)OC1=O, C6H5FO2, calculated (gas phase, harmonic)

Vibrational wavenumbers, cm⁻¹: 65, 110, 135, 206, 370, 410, 442, 495, 528, 659, 666, 684, 719, 809, 826, 893, 944, 1008, 1064, 1110, 1135, 1158, 1229, 1244, 1328, 1350, 1396, 1407, 1487, 1881, 2187, 3088, 3103, 3143, 3165, 3465
Zero-point energy: 62.8 kcal/mol
Entropy at 298.15 K (vibrations below 60 cm^-1 counted as 60): 369.1 J/(mol K)
Rotational constants (GHz): 2.076, 1.751, 1.235